Computed electron affinities of radicals (gas phase, 298.15 K, ±2 kJ/mol)

radical,anion,electron affinity (kJ/mol)
N#CCCOCOCC[NH],N#CCCOCOCC[NH-],148
[NH]c1ccc(COCOCC(F)F)cc1,[NH-]c1ccc(COCOCC(F)F)cc1,193
N#C[CH]COCOCCN,N#C[CH-]COCOCCN,201
N#C[CH]COCOCB(O)O,N#C[CH-]COCOCB(O)O,221
NCOCOC[O],NCOCOC[O-],264
N#Cc1ccc(COCOC[S])cc1,N#Cc1ccc(COCOC[S-])cc1,265
N#CCCOCOCB([O])O,N#CCCOCOCB([O-])O,333